Calculated heats of reaction (isolated molecules, 298.15 K, ±0.03 eV):

{"reaction": "2-methoxyfuran, COc1ccco1 + chlorine, ClCl → ClCOc1ccco1 + hydrogen chloride, Cl", "type": "chlorination of a saturated carbon", "heat_of_reaction_ev": -1.256}
{"reaction": "2-methoxyfuran, COc1ccco1 + nitric acid, O[N+](=O)[O-] → COc1cc([N+](=O)[O-])co1 + water, O", "type": "nitration of the aromatic ring with nitric acid", "heat_of_reaction_ev": -1.211}
{"reaction": "2-methoxyfuran, COc1ccco1 + chlorine, ClCl → COc1occc1Cl + hydrogen chloride, Cl", "type": "chlorination of the aromatic ring", "heat_of_reaction_ev": -1.033}
{"reaction": "2-methoxyfuran, COc1ccco1 + nitric acid, O[N+](=O)[O-] → COc1occc1[N+](=O)[O-] + water, O", "type": "nitration of the aromatic ring with nitric acid", "heat_of_reaction_ev": -1.144}
{"reaction": "CCc1cccnc1S + chlorine, ClCl → CCc1c(Cl)ccnc1S + hydrogen chloride, Cl", "type": "chlorination of the aromatic ring", "heat_of_reaction_ev": -1.278}
{"reaction": "CCc1cccnc1S + chlorine, ClCl → CC(Cl)c1cccnc1S + hydrogen chloride, Cl", "type": "chlorination of a saturated carbon", "heat_of_reaction_ev": -1.261}
{"reaction": "CCc1cccnc1S + chlorine, ClCl → CCc1ccc(Cl)nc1S + hydrogen chloride, Cl", "type": "chlorination of the aromatic ring", "heat_of_reaction_ev": -1.324}
{"reaction": "CCc1cccnc1S + nitric acid, O[N+](=O)[O-] → CCc1c([N+](=O)[O-])ccnc1S + water, O", "type": "nitration of the aromatic ring with nitric acid", "heat_of_reaction_ev": -1.122}
{"reaction": "O=CCNCC=O + water, O → O=CCNCC(O)O", "type": "hydration of the carbonyl group", "heat_of_reaction_ev": -0.499}
{"reaction": "O=CCNCC=O + hydrogen cyanide, C#N → N#CC(O)CNCC=O", "type": "addition of hydrogen cyanide to the carbonyl group", "heat_of_reaction_ev": -0.712}
{"reaction": "O=CCNCC=O + methane, C → acetaldehyde, CC=O + CNCC=O", "type": "exchange of groups with methane", "heat_of_reaction_ev": 0.109}
{"reaction": "O=CCNCC=O + hydrogen peroxide, OO → O=CCNCC(=O)O + water, O", "type": "oxidation of the C(=O)-H group with hydrogen peroxide", "heat_of_reaction_ev": -3.855}
{"reaction": "CN(C)C1CCCCO1 + chlorine, ClCl → CN(C)C1(Cl)CCCCO1 + hydrogen chloride, Cl", "type": "chlorination of a saturated carbon", "heat_of_reaction_ev": -1.631}
{"reaction": "CN(C)C1CCCCO1 + chlorine, ClCl → CN(C)C1CCCC(Cl)O1 + hydrogen chloride, Cl", "type": "chlorination of a saturated carbon", "heat_of_reaction_ev": -1.505}
{"reaction": "C[Si](C)(C)NC(=O)O + water, O → C[Si](C)(C)N + O=C(O)O", "type": "hydrolysis of the C(=O)-N bond", "heat_of_reaction_ev": 0.391}
{"reaction": "C[Si](C)(C)NC(=O)O + methanol, CO → COC(=O)N[Si](C)(C)C + water, O", "type": "esterification with methanol", "heat_of_reaction_ev": -0.187}
{"reaction": "C[Si](C)(C)NC(=O)O + chlorine, ClCl → C[Si](C)(CCl)NC(=O)O + hydrogen chloride, Cl", "type": "chlorination of a saturated carbon", "heat_of_reaction_ev": -1.101}
{"reaction": "C[Si](C)(C)NC(=O)O + methylamine, CN → CNC(=O)N[Si](C)(C)C + water, O", "type": "condensation of the acid with methylamine", "heat_of_reaction_ev": -0.156}
{"reaction": "CCC1CCCC(F)C1 + methane, C → ethane, CC + CC1CCCC(F)C1", "type": "exchange of groups with methane", "heat_of_reaction_ev": 0.093}
{"reaction": "CCC1CCCC(F)C1 + chlorine, ClCl → CCC1CCC(Cl)C(F)C1 + hydrogen chloride, Cl", "type": "chlorination of a saturated carbon", "heat_of_reaction_ev": -1.306}
{"reaction": "CCC1CCCC(F)C1 + chlorine, ClCl → FC1CCCC(CCCl)C1 + hydrogen chloride, Cl", "type": "chlorination of a saturated carbon", "heat_of_reaction_ev": -1.261}
{"reaction": "C=CN(C)CNC(C)=O + water, O → CC(=O)NCN(C)C(C)O", "type": "addition of water to the C=C bond", "heat_of_reaction_ev": -0.490}
{"reaction": "C=CN(C)CNC(C)=O + chlorine, ClCl → C=CN(C)CNC(=O)CCl + hydrogen chloride, Cl", "type": "chlorination of a saturated carbon", "heat_of_reaction_ev": -1.165}
{"reaction": "C=CN(C)CNC(C)=O + bromine, BrBr → CC(=O)NCN(C)C(Br)CBr", "type": "addition of bromine to the C=C bond", "heat_of_reaction_ev": -1.324}
{"reaction": "C=CN(C)CNC(C)=O + hydrogen, [H][H] → CCN(C)CNC(C)=O", "type": "hydrogenation of the C=C bond", "heat_of_reaction_ev": -1.013}
{"reaction": "CS(=O)(=O)C(N)C(=O)O + chlorine, ClCl → CS(=O)(=O)C(N)(Cl)C(=O)O + hydrogen chloride, Cl", "type": "chlorination of a saturated carbon", "heat_of_reaction_ev": -1.089}
{"reaction": "CS(=O)(=O)C(N)C(=O)O + methanol, CO → COC(=O)C(N)S(C)(=O)=O + water, O", "type": "esterification with methanol", "heat_of_reaction_ev": -0.246}
{"reaction": "CS(=O)(=O)C(N)C(=O)O → CS(=O)(=O)CN + carbon dioxide, O=C=O", "type": "loss of carbon dioxide", "heat_of_reaction_ev": -0.372}
{"reaction": "CS(=O)(=O)C(N)C(=O)O + methane, C → acetic acid, CC(=O)O + CS(=O)(=O)CN", "type": "exchange of groups with methane", "heat_of_reaction_ev": 0.022}
{"reaction": "[C-]#[N+]CB(O)O + chlorine, ClCl → [C-]#[N+]C(Cl)B(O)O + hydrogen chloride, Cl", "type": "chlorination of a saturated carbon", "heat_of_reaction_ev": -0.962}
{"reaction": "[C-]#[N+]CB(O)O → N#CCB(O)O", "type": "rearrangement of the isocyanide to the nitrile", "heat_of_reaction_ev": -1.079}
{"reaction": "N#CC1COO1 + methane, C → hydrogen cyanide, C#N + CC1COO1", "type": "exchange of groups with methane", "heat_of_reaction_ev": 0.006}
{"reaction": "N#CC1COO1 + chlorine, ClCl → N#CC1OOC1Cl + hydrogen chloride, Cl", "type": "chlorination of a saturated carbon", "heat_of_reaction_ev": -1.299}
{"reaction": "N#CC1COO1 + chlorine, ClCl → N#CC1(Cl)COO1 + hydrogen chloride, Cl", "type": "chlorination of a saturated carbon", "heat_of_reaction_ev": -1.185}
{"reaction": "N#CC1COO1 + water, O → NC(=O)C1COO1", "type": "addition of water to the C≡N bond", "heat_of_reaction_ev": -1.100}
{"reaction": "Cc1csc(C(N)=O)n1 + water, O → Cc1csc(C(=O)O)n1 + ammonia, N", "type": "hydrolysis of the C(=O)-N bond", "heat_of_reaction_ev": 0.199}
{"reaction": "Cc1csc(C(N)=O)n1 + chlorine, ClCl → NC(=O)c1nc(CCl)cs1 + hydrogen chloride, Cl", "type": "chlorination of a saturated carbon", "heat_of_reaction_ev": -1.110}
{"reaction": "Cc1csc(C(N)=O)n1 + methane, C → Cc1csc(C)n1 + formamide, NC=O", "type": "exchange of groups with methane", "heat_of_reaction_ev": 0.411}